# Calculated tautomers (gas phase, 298.15 K, ±0.018 eV)

tautomer A	tautomer B	ΔH (A to B) (eV)	ΔG (A to B) (eV)	B at equilibrium (%)
NCc1cc(Br)[nH]n1	NCc1cc(Br)n[nH]1	-0.096	-0.080	96
N=C(O)c1cc(CN)[nH]n1	NCc1cc(C(N)=O)n[nH]1	-0.540	-0.574	>99
N=C(O)c1cc(CN)n[nH]1	NCc1cc(C(N)=O)n[nH]1	-0.644	-0.658	>99
N=C(O)C1C=C(CN)N=N1	NCc1cc(C(N)=O)n[nH]1	-1.903	-1.914	>99
NCC1=CC(=C(N)O)N=N1	NCc1cc(C(N)=O)n[nH]1	-1.196	-1.209	>99
NCC1=CC(C=O)N=N1	NCc1cc(C=O)n[nH]1	-1.416	-1.389	>99
NCC1=CC(=CO)N=N1	NCc1cc(C=O)n[nH]1	-1.066	-1.065	>99
NCc1cc(C=O)[nH]n1	NCc1cc(C=O)n[nH]1	-0.048	-0.037	81
NCc1cc(CO)n[nH]1	NCc1cc(CO)[nH]n1	0.077	0.066	7
NCc1cc(CO)[nH]n1	NCc1cc(CO)n[nH]1	-0.077	-0.066	93
NCc1cc(F)n[nH]1	NCc1cc(F)[nH]n1	0.204	0.186	<1
NCC1=NN=C(S)C1	NCc1cc(S)n[nH]1	-0.732	-0.730	>99
NCc1cc(=S)[nH][nH]1	NCc1cc(S)n[nH]1	-0.457	-0.488	>99
NCC1=NNC(=S)C1	NCc1cc(S)n[nH]1	-0.327	-0.336	>99
NCc1cc(S)[nH]n1	NCc1cc(S)n[nH]1	-0.053	-0.045	85
NCc1cc([N+](=O)[O-])[nH]n1	NCc1cc([N+](=O)[O-])n[nH]1	-0.069	-0.066	93
NCC1=CC([N+](=O)[O-])N=N1	NCc1cc([N+](=O)[O-])n[nH]1	-1.320	-1.299	>99
NCC1=CC(=[N+]([O-])O)N=N1	NCc1cc([N+](=O)[O-])n[nH]1	-1.137	-1.142	>99